# Calculated bonds broken and formed (isolated molecules, 298.15 K, bond dissociation enthalpies in kJ/mol, ±1.9 kJ/mol)

CC#CCSCBr + C → CSCBr + CC#CC; broken S-C in CC#CCSCBr 267.4, C-H in C 438.0; formed S-C in CSCBr 316.6, C-H in CC#CC 379.9; ΔH 705.4 - 696.5 = 8.9 kJ/mol

CC#CCSCC + [H][H] → C + CC#CCSC; broken C-C in CC#CCSCC 347.8, H-H in [H][H] 435.4; formed C-H in C 438.0, C-H in CC#CCSC 394.9; ΔH 783.2 - 832.9 = -49.7 kJ/mol